Computed conformers of O=S(=O)(NC1CCCC1)[C@H]1CCN[C@H]2CCCO[C@@H]2CC1 (isolated molecules, atoms numbered as in the SMILES, hydrogens last, ±0.004 eV)

conformer	shape	relative energy (eV)
1	O1-S2-N4-C5 16°; S2-N4-C5-C6 -100°; O1-S2-C10-C11 170°; N13 on C14 equatorial; C20 on C19 equatorial	0.000
2	O1-S2-N4-C5 18°; S2-N4-C5-C6 -78°; O1-S2-C10-C11 51°; N13 on C14 equatorial; C20 on C19 equatorial	0.019
3	O1-S2-N4-C5 -15°; S2-N4-C5-C6 79°; O1-S2-C10-C11 176°; N13 on C14 equatorial; C20 on C19 equatorial	0.063
4	O1-S2-N4-C5 178°; S2-N4-C5-C6 95°; O1-S2-C10-C11 -73°; N13 on C14 equatorial; C20 on C19 equatorial	0.077
5	O1-S2-N4-C5 13°; S2-N4-C5-C6 -71°; O1-S2-C10-C11 47°; N13 on C14 equatorial; C20 on C19 equatorial	0.124